Computed electron affinities of radicals (gas phase, 298.15 K, machine-learned potential, ±0.7 kcal/mol):

radical: anion, electron affinity (kcal/mol)
[C]#CC1(Cl)C(C=C)CSCC1(CC(F)(F)F)C(=O)O: [C-]#CC1(Cl)C(C=C)CSCC1(CC(F)(F)F)C(=O)O, 92.8
C#CC1(Cl)C(C=C)CSCC1(CC(F)(F)F)C([O])=O: C#CC1(Cl)C(C=C)CSCC1(CC(F)(F)F)C(=O)[O-], 94.7